Effects of one substituent (computed, isolated molecules, 298.15 K, ±3 kJ/mol):

Bond dissociation enthalpy

| substituent | molecule | product | bond dissociation enthalpy (kJ/mol) |
| --- | --- | --- | --- |
| methylthio | CSC(NC(=O)c1ccccc1)C(=O)O | CSC([N]C(=O)c1ccccc1)C(=O)O + [H] | 447.4 |
| methoxy | COC(NC(=O)c1ccccc1)C(=O)O | COC([N]C(=O)c1ccccc1)C(=O)O + [H] | 452.7 |
| vinyl | C=CC(NC(=O)c1ccccc1)C(=O)O | C=CC([N]C(=O)c1ccccc1)C(=O)O + [H] | 453.5 |
| chloro | O=C(NC(Cl)C(=O)O)c1ccccc1 | O=C([N]C(Cl)C(=O)O)c1ccccc1 + [H] | 453.7 |
| cyano | N#CC(NC(=O)c1ccccc1)C(=O)O | N#CC([N]C(=O)c1ccccc1)C(=O)O + [H] | 454.7 |

| substituent | molecule | product | bond dissociation enthalpy (kJ/mol) |
| --- | --- | --- | --- |
| isopropyl | CC(C)CC#CCS(C)(=O)=O | [C]#CCC(C)C + [CH2]S(C)(=O)=O | 530.1 |
| chloro | CS(=O)(=O)CC#CCCl | [CH2]S(C)(=O)=O + [C]#CCCl | 530.5 |
| phenyl | CS(=O)(=O)CC#CCc1ccccc1 | [CH2]S(C)(=O)=O + [C]#CCc1ccccc1 | 534.4 |
| carbamoyl | CS(=O)(=O)CC#CCC(N)=O | [CH2]S(C)(=O)=O + [C]#CCC(N)=O | 539.3 |
| benzyl | CS(=O)(=O)CC#CCCc1ccccc1 | [CH2]S(C)(=O)=O + [C]#CCCc1ccccc1 | 540.3 |

Imine formation with methylamine with CN

| substituent | molecule | product | reaction enthalpy (kJ/mol) |
| --- | --- | --- | --- |
| bromo | O=C(CBr)c1cccc(C(F)(F)F)c1 | CN=C(CBr)c1cccc(C(F)(F)F)c1 + O | -8.9 |
| chloro | O=C(CCl)c1cccc(C(F)(F)F)c1 | CN=C(CCl)c1cccc(C(F)(F)F)c1 + O | -7.9 |
| vinyl | C=CCC(=O)c1cccc(C(F)(F)F)c1 | C=CCC(=NC)c1cccc(C(F)(F)F)c1 + O | -7.4 |
| acetoxy | CC(=O)OCC(=O)c1cccc(C(F)(F)F)c1 | CN=C(COC(C)=O)c1cccc(C(F)(F)F)c1 + O | -3.6 |
| amino | NCC(=O)c1cccc(C(F)(F)F)c1 | CN=C(CN)c1cccc(C(F)(F)F)c1 + O | 2.2 |